Conformers, computed (gas phase, atoms numbered as in the SMILES, hydrogens last, machine-learned potential, ±0.4 kJ/mol)

NC(=O)C/C=N\CCc1ccccc1:

| conformer | shape | energy above the lowest (kJ/mol) |
| --- | --- | --- |
| 1 | H15-N1-C2-O3 166°; N1-C2-C4-C5 107°; C2-C4-C5-N6 -146°; C5-N6-C7-C8 110°; N6-C7-C8-C9 -69° | 0.00 |
| 2 | H15-N1-C2-O3 174°; N1-C2-C4-C5 -32°; C2-C4-C5-N6 109°; C5-N6-C7-C8 -133°; N6-C7-C8-C9 66° | 1.58 |

COC(COC(C)=O)(OC)C(F)(F)F:

| conformer | shape | energy above the lowest (kJ/mol) |
| --- | --- | --- |
| 1 | C1-O2-C3-C4 -67°; O2-C3-C4-O5 -56°; C3-C4-O5-C6 105°; C4-O5-C6-C7 -175°; O2-C3-O9-C10 54° | 0.00 |
| 2 | C1-O2-C3-C4 -179°; O2-C3-C4-O5 -45°; C3-C4-O5-C6 102°; C4-O5-C6-C7 -173°; O2-C3-O9-C10 64° | 4.02 |
| 3 | C1-O2-C3-C4 -58°; O2-C3-C4-O5 -169°; C3-C4-O5-C6 -177°; C4-O5-C6-C7 -180°; O2-C3-O9-C10 58° | 4.99 |
| 4 | C1-O2-C3-C4 70°; O2-C3-C4-O5 61°; C3-C4-O5-C6 -100°; C4-O5-C6-C7 176°; O2-C3-O9-C10 55° | 10.42 |